**Geometry (calculated, isolated molecules, Å, at the energy minimum)**

COCCC=S, C4H8OS:

Rotational constants (GHz): 8.758, 1.127, 1.069

14
C4H8OS
S -0.036 2.863 -2.052
H 1.267 0.374 -1.962
H -1.058 -1.014 2.611
H 0.608 -1.497 -0.516
C 0.127 -0.522 -0.377
C 1.023 0.578 -0.921
H 0.135 2.231 0.207
C -0.959 -1.242 1.554
C 0.366 1.916 -0.807
H -0.826 -0.535 -0.920
H 1.945 0.586 -0.333
H -1.945 -1.208 1.082
O -0.096 -0.280 0.993
H -0.550 -2.251 1.440

c1ccc([C@H]2CCN=N2)cc1, C9H10N2:

Rotational constants (GHz): 3.140, 0.671, 0.624

21
C9H10N2
H -0.587 0.702 -1.856
H -0.217 -3.812 -0.699
C -0.241 0.844 -0.828
H -0.889 -1.649 -1.684
C 0.985 -2.918 0.838
H -1.174 1.315 1.058
H -2.298 1.379 -0.305
C 1.060 -0.510 0.837
H 2.111 -1.743 2.239
C -0.866 3.037 -0.218
C -0.239 -1.670 -0.818
N 0.899 1.813 -0.931
H -1.388 3.506 -1.054
N 0.567 2.961 -0.607
C 0.211 -0.472 -0.269
C 1.447 -1.725 1.386
H 1.286 -3.864 1.266
H -0.960 3.689 0.647
C -1.280 1.591 0.009
H 1.431 0.416 1.257
C 0.142 -2.889 -0.266

CC(=O)N[C@H]1CCC[C@H]1[N+](=O)[O-], C7H12N2O3:

Rotational constants (GHz): 1.399, 0.710, 0.599

24
C7H12N2O3
H 0.101 3.088 -0.104
O -0.061 -2.745 -0.691
N -0.831 -0.912 0.380
H -1.876 -3.843 0.938
O 2.537 0.292 1.584
C -0.259 0.002 -0.573
H -0.176 3.014 -1.835
H -1.765 -2.513 2.109
H 1.530 1.375 -2.159
H -0.252 -0.520 -1.530
H -1.181 -0.536 1.244
C -1.023 1.331 -0.696
C 1.208 0.373 -0.324
C -1.216 -3.097 1.374
C 0.045 2.414 -0.955
H -1.755 1.269 -1.498
H 1.904 -0.416 -0.586
O 0.587 1.219 1.765
C -0.644 -2.257 0.261
C 1.377 1.663 -1.119
H -0.400 -3.620 1.866
H -1.559 1.540 0.227
H 2.247 2.236 -0.805
N 1.463 0.643 1.128

COC(C)(CC(=O)O)OC, C6H12O4:

Rotational constants (GHz): 1.989, 0.968, 0.833

22
C6H12O4
H -0.111 -1.711 -1.468
C 1.927 0.604 -0.979
H -1.969 -0.580 0.975
C -0.886 -0.641 1.029
H 1.514 1.543 -1.346
H -0.265 -0.172 -2.345
H 0.341 2.208 1.093
H 1.259 -1.567 0.839
C -0.280 0.027 -0.206
H 2.016 -0.103 -1.803
H -1.382 1.974 1.475
O -0.788 1.316 -0.410
C -0.595 -0.737 -1.477
H -0.896 3.198 0.292
C -0.669 2.212 0.685
H 2.908 0.780 -0.549
C -0.512 -2.102 1.205
H -0.545 -0.110 1.919
O 0.798 -2.380 1.108
H -1.670 -0.877 -1.551
O -1.315 -2.960 1.447
O 1.120 0.080 0.068

O=C1OCC[C@H]1Cc1ccccc1, C11H12O2:

Rotational constants (GHz): 1.433, 0.633, 0.596

25
C11H12O2
H 0.766 2.362 0.382
C 0.097 -0.745 1.557
H 2.416 1.504 -1.181
H -0.342 1.340 -1.819
H -3.506 0.530 1.014
C -0.984 -1.531 1.940
C 1.591 0.852 -0.899
C 2.145 -0.561 -0.791
C 1.060 1.315 0.470
H -3.124 -1.692 2.037
C -0.107 0.502 0.960
C -2.499 0.166 1.162
H 1.884 1.260 1.183
C 0.541 0.732 -2.001
H 0.024 -1.162 -2.996
H -1.587 1.924 0.337
C -2.284 -1.080 1.739
C -1.415 0.950 0.778
C 0.207 -0.759 -2.004
H 0.968 1.022 -2.960
H 1.106 -1.103 1.713
O 1.371 -1.424 -1.483
H -0.809 -2.495 2.396
H -0.634 -0.993 -1.352
O 3.114 -0.912 -0.180